# Calculated enthalpies of homolysis (isolated molecules, 298.15 K, some bonds left out, ±0.6 kcal/mol)

## O=C(NCCl)OCC1CC1

| bond | radicals formed | enthalpy of homolysis (kcal/mol) |
| --- | --- | --- |
| C-N | O=[C]OCC1CC1 + [NH]CCl | 101.5 |
| C-N | [NH]C(=O)OCC1CC1 + [CH2]Cl | 95.8 |
| C-Cl | [CH2]NC(=O)OCC1CC1 + chlorine atom ([Cl]) | 79.2 |
| C-O | O=[C]NCCl + [O]CC1CC1 | 101.3 |
| C-O | [O]C(=O)NCCl + [CH2]C1CC1 | 89.0 |
| C-C | [CH2]OC(=O)NCCl + [CH]1CC1 | 99.5 |
| N-H | O=C([N]CCl)OCC1CC1 + hydrogen atom ([H]) | 110.2 |
| C-H | O=C(N[CH]Cl)OCC1CC1 + hydrogen atom ([H]) | 95.7 |
| C-H | O=C(NCCl)O[CH]C1CC1 + hydrogen atom ([H]) | 98.0 |
| C-H | O=C(NCCl)OC[C]1CC1 + hydrogen atom ([H]) | 107.4 |
| C-H | O=C(NCCl)OCC1[CH]C1 + hydrogen atom ([H]) | 109.4 |

## O=CCC#CCCc1ccccc1

| bond | radicals formed | enthalpy of homolysis (kcal/mol) |
| --- | --- | --- |
| C-C | formyl radical ([CH]=O) + [CH2]C#CCCc1ccccc1 | 71.9 |
| C-C | [CH2]C=O + [C]#CCCc1ccccc1 | 117.2 |
| C-C | [C]#CCC=O + [CH2]Cc1ccccc1 | 126.7 |
| C-C | [CH2]C#CCC=O + benzyl radical ([CH2]c1ccccc1) | 67.6 |
| C-C | [CH2]CC#CCC=O + phenyl radical ([c]1ccccc1) | 104.6 |
| C-H | O=[C]CC#CCCc1ccccc1 + hydrogen atom ([H]) | 90.0 |
| C-H | O=C[CH]C#CCCc1ccccc1 + hydrogen atom ([H]) | 82.6 |
| C-H | O=CCC#C[CH]Cc1ccccc1 + hydrogen atom ([H]) | 88.8 |
| C-H | O=CCC#CC[CH]c1ccccc1 + hydrogen atom ([H]) | 90.0 |
| C-H | O=CCC#CCCc1[c]cccc1 + hydrogen atom ([H]) | 112.4 |
| C-H | O=CCC#CCCc1c[c]ccc1 + hydrogen atom ([H]) | 112.6 |
| C-H | O=CCC#CCCc1cc[c]cc1 + hydrogen atom ([H]) | 112.9 |

## O=[N+]([O-])c1sc(S)nc1C(F)F

| bond | radicals formed | enthalpy of homolysis (kcal/mol) |
| --- | --- | --- |
| C-S | O=[N+]([O-])c1s[c]nc1C(F)F + sulfanyl radical ([SH]) | 87.8 |
| C-C | O=[N+]([O-])c1[c]nc(S)s1 + F[CH]F | 105.7 |
| C-F | O=[N+]([O-])c1sc(S)nc1[CH]F + fluorine atom ([F]) | 102.1 |
| S-H | O=[N+]([O-])c1sc([S])nc1C(F)F + hydrogen atom ([H]) | 83.4 |
| C-H | O=[N+]([O-])c1sc(S)nc1[C](F)F + hydrogen atom ([H]) | 93.7 |

## Nc1ccc2cc(S)oc2c1

| bond | radicals formed | enthalpy of homolysis (kcal/mol) |
| --- | --- | --- |
| C-N | amino radical ([NH2]) + Sc1cc2cc[c]cc2o1 | 103.9 |
| C-S | Nc1ccc2c[c]oc2c1 + sulfanyl radical ([SH]) | 95.0 |
| N-H | [NH]c1ccc2cc(S)oc2c1 + hydrogen atom ([H]) | 88.8 |
| C-H | Nc1[c]cc2cc(S)oc2c1 + hydrogen atom ([H]) | 113.8 |
| C-H | Nc1c[c]c2cc(S)oc2c1 + hydrogen atom ([H]) | 113.4 |
| C-H | Nc1ccc2[c]c(S)oc2c1 + hydrogen atom ([H]) | 121.9 |
| S-H | Nc1ccc2cc([S])oc2c1 + hydrogen atom ([H]) | 70.7 |
| C-H | Nc1[c]c2oc(S)cc2cc1 + hydrogen atom ([H]) | 115.9 |

## CC(=C=O)C1CO1

| bond | radicals formed | enthalpy of homolysis (kcal/mol) |
| --- | --- | --- |
| C-C | methyl radical ([CH3]) + O=C=[C]C1CO1 | 90.0 |
| C-C | C[C]=C=O + [CH]1CO1 | 95.7 |
| C-H | [CH2]C(=C=O)C1CO1 + hydrogen atom ([H]) | 91.3 |
| C-H | CC(=C=O)[C]1CO1 + hydrogen atom ([H]) | 98.3 |
| C-H | CC(=C=O)C1[CH]O1 + hydrogen atom ([H]) | 102.6 |

## COc1ccc(CC#CS(C)=O)cc1

| bond | radicals formed | enthalpy of homolysis (kcal/mol) |
| --- | --- | --- |
| C-O | methyl radical ([CH3]) + CS(=O)C#CCc1ccc([O])cc1 | 65.1 |
| C-O | methoxy radical (C[O]) + CS(=O)C#CCc1cc[c]cc1 | 102.0 |
| C-C | COc1cc[c]cc1 + [CH2]C#CS(C)=O | 90.9 |
| C-C | [CH2]c1ccc(OC)cc1 + [C]#CS(C)=O | 107.2 |
| C-S | [C]#CCc1ccc(OC)cc1 + C[S]=O | 81.6 |
| C-S | COc1ccc(CC#C[S]=O)cc1 + methyl radical ([CH3]) | 50.3 |
| C-H | [CH2]Oc1ccc(CC#CS(C)=O)cc1 + hydrogen atom ([H]) | 97.9 |
| C-H | COc1[c]cc(CC#CS(C)=O)cc1 + hydrogen atom ([H]) | 112.7 |
| C-H | COc1c[c]c(CC#CS(C)=O)cc1 + hydrogen atom ([H]) | 112.7 |
| C-H | COc1ccc([CH]C#CS(C)=O)cc1 + hydrogen atom ([H]) | 77.7 |
| C-H | [CH2]S(=O)C#CCc1ccc(OC)cc1 + hydrogen atom ([H]) | 102.7 |

## COc1ccc(CC(=O)C2CC2)cc1

| bond | radicals formed | enthalpy of homolysis (kcal/mol) |
| --- | --- | --- |
| C-O | methyl radical ([CH3]) + [O]c1ccc(CC(=O)C2CC2)cc1 | 64.3 |
| C-O | methoxy radical (C[O]) + O=C(Cc1cc[c]cc1)C1CC1 | 101.9 |
| C-C | COc1cc[c]cc1 + [CH2]C(=O)C1CC1 | 97.9 |
| C-C | [CH2]c1ccc(OC)cc1 + O=[C]C1CC1 | 72.0 |
| C-C | COc1ccc(C[C]=O)cc1 + [CH]1CC1 | 96.2 |
| C-H | [CH2]Oc1ccc(CC(=O)C2CC2)cc1 + hydrogen atom ([H]) | 97.6 |
| C-H | COc1[c]cc(CC(=O)C2CC2)cc1 + hydrogen atom ([H]) | 112.5 |
| C-H | COc1c[c]c(CC(=O)C2CC2)cc1 + hydrogen atom ([H]) | 112.4 |
| C-H | COc1ccc([CH]C(=O)C2CC2)cc1 + hydrogen atom ([H]) | 82.1 |
| C-H | COc1ccc(CC(=O)[C]2CC2)cc1 + hydrogen atom ([H]) | 105.4 |
| C-H | COc1ccc(CC(=O)C2[CH]C2)cc1 + hydrogen atom ([H]) | 109.3 |

## CSCNC(=O)c1cccc(C(C)(C)C)c1

| bond | radicals formed | enthalpy of homolysis (kcal/mol) |
| --- | --- | --- |
| C-S | methyl radical ([CH3]) + CC(C)(C)c1cccc(C(=O)NC[S])c1 | 75.2 |
| C-S | C[S] + [CH2]NC(=O)c1cccc(C(C)(C)C)c1 | 67.3 |
| C-N | [CH2]SC + CC(C)(C)c1cccc(C([NH])=O)c1 | 87.8 |
| C-N | CSC[NH] + CC(C)(C)c1cccc([C]=O)c1 | 96.6 |
| C-C | CSCN[C]=O + CC(C)(C)c1c[c]ccc1 | 101.7 |
| C-C | CSCNC(=O)c1c[c]ccc1 + tert-butyl radical (C[C](C)C) | 99.0 |
| C-C | CSCNC(=O)c1cccc([C](C)C)c1 + methyl radical ([CH3]) | 76.0 |
| C-H | [CH2]SCNC(=O)c1cccc(C(C)(C)C)c1 + hydrogen atom ([H]) | 94.5 |
| C-H | CS[CH]NC(=O)c1cccc(C(C)(C)C)c1 + hydrogen atom ([H]) | 91.5 |
| N-H | CSC[N]C(=O)c1cccc(C(C)(C)C)c1 + hydrogen atom ([H]) | 105.5 |
| C-H | CSCNC(=O)c1[c]ccc(C(C)(C)C)c1 + hydrogen atom ([H]) | 111.0 |
| C-H | CSCNC(=O)c1c[c]cc(C(C)(C)C)c1 + hydrogen atom ([H]) | 112.6 |
| C-H | CSCNC(=O)c1cc[c]c(C(C)(C)C)c1 + hydrogen atom ([H]) | 111.6 |
| C-H | [CH2]C(C)(C)c1cccc(C(=O)NCSC)c1 + hydrogen atom ([H]) | 102.0 |
| C-H | CSCNC(=O)c1[c]c(C(C)(C)C)ccc1 + hydrogen atom ([H]) | 109.4 |